# Geometry, computed (isolated molecules, Å, at the energy minimum)

## CCO[C@H]1C[C@H]2CCC[C@@H]2[C@H]1C, C11H20O

32
CCO[C@H]1C[C@H]2CCC[C@@H]2[C@H]1C
C 3.9506 0.1083 -1.4257
C 2.4985 0.2607 -1.8084
O 1.7576 0.5217 -0.6348
C 0.3809 0.7292 -0.8963
C -0.3402 -0.5996 -1.2816
C -1.5154 -0.6629 -0.3191
C -2.1567 -1.9334 0.2129
C -2.7775 -1.4618 1.5621
C -2.1333 -0.0810 1.8934
C -0.9552 -0.0221 0.9370
C -0.3082 1.2420 0.4011
C 0.6095 1.9807 1.3574
H 4.5578 -0.0831 -2.3094
H 4.3110 1.0150 -0.9436
H 4.0734 -0.7220 -0.7328
H 2.1327 -0.6486 -2.2981
H 2.3654 1.0897 -2.5145
H 0.2948 1.4750 -1.6960
H 0.3484 -1.4232 -1.0776
H -0.6193 -0.6428 -2.3336
H -2.3123 -0.0021 -0.6848
H -2.8995 -2.3713 -0.4521
H -1.3853 -2.6856 0.3908
H -3.8600 -1.3726 1.4837
H -2.5779 -2.1850 2.3512
H -1.8586 0.0036 2.9435
H -2.8305 0.7291 1.6668
H -0.1581 -0.6791 1.3126
H -1.1137 1.9158 0.0880
H 1.4073 1.3295 1.7075
H 0.0419 2.3312 2.2198
H 1.0718 2.8447 0.8805

Rotational constants (GHz): 1.770, 0.543, 0.463

## CO[C@]12[C@H](C)C[C@](O)(N/C=N\O)[C@@H]1N[C@]1(O)O[C@H]21, C10H17N3O5

35
CO[C@]12[C@H](C)C[C@](O)(N/C=N\O)[C@@H]1N[C@]1(O)O[C@H]21
C -0.8452 -0.6961 -2.3843
O -0.3467 -0.5684 -1.0573
C -0.1622 0.7619 -0.5917
C 1.2891 1.1885 -0.8340
C 1.8474 1.0725 -2.2403
C 2.0171 0.2458 0.1709
C 1.0253 -0.1302 1.3182
O 1.4695 0.2731 2.5933
N 0.7956 -1.5626 1.3370
C -0.0609 -2.0678 2.2887
N -0.6990 -3.1760 2.2097
O -0.4291 -3.7788 0.9526
C -0.1652 0.7342 0.9372
N -1.5552 0.5714 1.3729
C -2.2365 1.4236 0.4065
O -3.1121 2.3231 0.9384
O -2.6339 0.8260 -0.7910
C -1.4116 1.6253 -0.7972
H -1.9324 -0.6977 -2.3824
H -0.4887 0.1079 -3.0282
H -0.4744 -1.6429 -2.7691
H 1.3927 2.2226 -0.4962
H 1.7749 0.0484 -2.6033
H 2.9007 1.3523 -2.2458
H 1.3263 1.7278 -2.9385
H 2.3304 -0.6613 -0.3459
H 2.9015 0.7156 0.5979
H 2.2212 -0.2837 2.8182
H 0.6488 -1.9637 0.4213
H -0.1815 -1.5055 3.2027
H -0.9667 -4.5709 0.9941
H 0.1240 1.7422 1.2448
H -1.8585 -0.3860 1.2153
H -3.0547 2.2115 1.8912
H -1.4498 2.5179 -1.4056

Rotational constants (GHz): 0.516, 0.385, 0.336